## Conformers of COCCC(=O)O/N=C/Br (calculated, isolated molecules, atoms numbered as in the SMILES, hydrogens last, ±0.4 kJ/mol)

| conformer | shape | energy above the lowest (kJ/mol) |
| --- | --- | --- |
| 1 | C1-O2-C3-C4 -173°; O2-C3-C4-C5 67°; C3-C4-C5-O6 48°; C4-C5-O7-N8 -176°; C5-O7-N8-C9 -166° | 0.00 |
| 2 | C1-O2-C3-C4 180°; O2-C3-C4-C5 179°; C3-C4-C5-O6 -1°; C4-C5-O7-N8 0°; C5-O7-N8-C9 -179° | 0.68 |
| 3 | C1-O2-C3-C4 180°; O2-C3-C4-C5 -180°; C3-C4-C5-O6 0°; C4-C5-O7-N8 -180°; C5-O7-N8-C9 -180° | 0.90 |
| 4 | C1-O2-C3-C4 173°; O2-C3-C4-C5 -75°; C3-C4-C5-O6 -12°; C4-C5-O7-N8 3°; C5-O7-N8-C9 -179° | 2.09 |